Relaxed molecules, calculated positions (Å). Atoms in the order of the SMILES, hydrogens last

COc1ccc(/C=C/C=C\C(=O)O)cc1

Bonds of each atom but hydrogen, with their lengths:
C1: O2 1.414, H16 1.085, H17 1.090, H18 1.091
O2: C1 1.414, C3 1.357
C3: O2 1.357, C4 1.400, C15 1.389
C4: C3 1.400, C5 1.378, H19 1.080
C5: C4 1.378, C6 1.405, H20 1.081
C6: C5 1.405, C7 1.457, C14 1.393
C7: C6 1.457, C8 1.349, H21 1.087
C8: C7 1.349, C9 1.442, H22 1.079
C9: C8 1.442, C10 1.350, H23 1.085
C10: C9 1.350, C11 1.469, H24 1.079
C11: C10 1.469, O12 1.208, O13 1.353
O12: C11 1.208
O13: C11 1.353, H25 0.965
C14: C6 1.393, C15 1.393, H26 1.083
C15: C3 1.389, C14 1.393, H27 1.079

Double bonds: C7=C8, C9=C10, C11=O12
Aromatic bonds: C3:C4, C3:C15, C4:C5, C5:C6, C6:C14, C14:C15

C7=C8 E: C6 and C9 on opposite sides
C9=C10 Z: C8 and C11 on the same side

atom x y z
C1 -3.667 -3.230 2.294
O2 -2.289 -3.212 1.976
C3 -1.811 -2.092 1.378
C4 -0.447 -2.110 1.061
C5 0.138 -1.024 0.446
C6 -0.614 0.118 0.124
C7 -0.044 1.285 -0.536
C8 1.240 1.448 -0.915
C9 1.661 2.656 -1.580
C10 2.896 2.959 -2.033
C11 4.066 2.079 -1.918
O12 4.123 0.989 -1.400
O13 5.151 2.650 -2.491
C14 -1.968 0.116 0.452
C15 -2.575 -0.972 1.074
H16 -3.856 -4.199 2.745
H17 -3.917 -2.442 3.005
H18 -4.279 -3.120 1.398
H19 0.127 -2.991 1.306
H20 1.192 -1.063 0.207
H21 -0.743 2.092 -0.740
H22 1.985 0.687 -0.740
H23 0.888 3.401 -1.736
H24 3.070 3.904 -2.524
H25 5.872 2.019 -2.377
H26 -2.569 0.985 0.214
H27 -3.628 -0.932 1.306

C#C/C=C/C=C/C=C/CC

Bonds of each atom but hydrogen, with their lengths:
C1: C2 1.209, H11 1.061
C2: C1 1.209, C3 1.421
C3: C2 1.421, C4 1.349, H12 1.083
C4: C3 1.349, C5 1.442, H13 1.083
C5: C4 1.442, C6 1.349, H14 1.085
C6: C5 1.349, C7 1.446, H15 1.085
C7: C6 1.446, C8 1.341, H16 1.086
C8: C7 1.341, C9 1.494, H17 1.088
C9: C8 1.494, C10 1.528, H18 1.091, H19 1.094
C10: C9 1.528, H20 1.089, H21 1.090, H22 1.088

Double bonds: C3=C4, C5=C6, C7=C8
Triple bond: C1#C2

C3=C4 E: C2 and C5 on opposite sides
C5=C6 E: C4 and C7 on opposite sides
C7=C8 E: C6 and C9 on opposite sides

atom x y z
C1 6.212 0.956 -0.513
C2 5.040 1.152 -0.291
C3 3.669 1.414 -0.023
C4 2.709 0.468 -0.086
C5 1.319 0.731 0.191
C6 0.362 -0.218 0.132
C7 -1.036 0.026 0.411
C8 -1.983 -0.921 0.347
C9 -3.435 -0.691 0.611
C10 -4.295 -0.995 -0.615
H11 7.239 0.778 -0.710
H12 3.405 2.430 0.243
H13 2.985 -0.545 -0.353
H14 1.046 1.746 0.460
H15 0.644 -1.230 -0.140
H16 -1.315 1.039 0.687
H17 -1.691 -1.930 0.065
H18 -3.586 0.341 0.930
H19 -3.758 -1.331 1.437
H20 -4.020 -0.348 -1.447
H21 -4.161 -2.028 -0.936
H22 -5.351 -0.844 -0.399